**Computed bond lengths and angles of COc1ccc(CC(C)=O)cc1 (isolated molecules, atoms numbered as in the SMILES, hydrogens last)**

bond: length (Å)
C1-O2: 1.414
O2-C3: 1.359
C3:C4: 1.395
C4:C5: 1.385
C5:C6: 1.396
C6-C7: 1.510
C7-C8: 1.519
C8-C9: 1.506
C8=O10: 1.211
C6:C11: 1.391
C11:C12: 1.393
C12:C3: 1.393

angle: value (degrees)
C1-O2-C3: 116.9
O2-C3-C4: 115.8
O2-C3-C12: 124.5
C4-C3-C12: 119.7
C3-C4-C5: 120.0
C4-C5-C6: 121.2
C5-C6-C7: 121.6
C5-C6-C11: 118.2
C7-C6-C11: 120.2
C6-C7-C8: 109.9
C7-C8-C9: 116.4
C7-C8-O10: 121.3
C9-C8-O10: 122.3
C6-C11-C12: 121.5